**Computed conformers (gas phase, atoms numbered as in the SMILES, hydrogens last, ±0.1 kcal/mol)**

CN(C)[C@@]1(/C=N/O)CCCCS1

conformer,shape,ΔE (kcal/mol)
1,C1-N2-C4-C5 -167°; N2-C4-C5-N6 -125°; C5-N6-O7-H20 -179°; N2 on C4 equatorial; C5 on C4 axial,0.00
2,C1-N2-C4-C5 52°; N2-C4-C5-N6 99°; C5-N6-O7-H20 180°; N2 on C4 equatorial; C5 on C4 axial,1.12
3,C1-N2-C4-C5 -68°; N2-C4-C5-N6 107°; C5-N6-O7-H20 -179°,4.11
4,C1-N2-C4-C5 -175°; N2-C4-C5-N6 94°; C5-N6-O7-H20 180°,4.18

CN(C)[C@@]1(C[C@@H]2SS[C@@H](/C=N/O)[C@@H]2O[C@@H]2CCCCN2)CCSC1

conformer,shape,ΔE (kcal/mol)
1,C1-N2-C4-C5 60°; N2-C4-C5-C6 178°; C4-C5-C6-S7 -112°; S8-C9-C10-N11 -115°; C10-N11-O12-H36 -179°; O14 on C15 equatorial,0.00
2,C1-N2-C4-C5 51°; N2-C4-C5-C6 168°; C4-C5-C6-S7 -91°; S8-C9-C10-N11 118°; C10-N11-O12-H36 180°; O14 on C15 equatorial,0.17
3,C1-N2-C4-C5 57°; N2-C4-C5-C6 59°; C4-C5-C6-S7 -147°; S8-C9-C10-N11 114°; C10-N11-O12-H36 179°; O14 on C15 equatorial,0.82
4,C1-N2-C4-C5 -162°; N2-C4-C5-C6 40°; C4-C5-C6-S7 -171°; S8-C9-C10-N11 5°; C10-N11-O12-H36 180°; O14 on C15 equatorial,2.70
5,C1-N2-C4-C5 -64°; N2-C4-C5-C6 -49°; C4-C5-C6-S7 -77°; S8-C9-C10-N11 16°; C10-N11-O12-H36 179°; O14 on C15 equatorial,2.76

CN(C)[C@@]1(C[C@@H]2SS[C@@H](/C=N\O)[C@H]2O[C@@H]2CCCCN2)CCSC1

conformer,shape,ΔE (kcal/mol)
1,C1-N2-C4-C5 75°; N2-C4-C5-C6 66°; C4-C5-C6-S7 -56°; S8-C9-C10-N11 -153°; C10-N11-O12-H36 177°; O14 on C15 axial,0.00
2,C1-N2-C4-C5 77°; N2-C4-C5-C6 68°; C4-C5-C6-S7 -55°; S8-C9-C10-N11 -102°; C10-N11-O12-H36 177°,3.06
3,C1-N2-C4-C5 -49°; N2-C4-C5-C6 -172°; C4-C5-C6-S7 -97°; S8-C9-C10-N11 -93°; C10-N11-O12-H36 179°; O14 on C15 axial,4.19
4,C1-N2-C4-C5 -174°; N2-C4-C5-C6 -171°; C4-C5-C6-S7 -95°; S8-C9-C10-N11 -93°; C10-N11-O12-H36 179°; O14 on C15 axial,4.19
5,C1-N2-C4-C5 -149°; N2-C4-C5-C6 57°; C4-C5-C6-S7 -67°; S8-C9-C10-N11 -128°; C10-N11-O12-H36 176°; O14 on C15 axial,5.02

CN(C)[C@@]1(C[C@@H]2SS[C@H](/C=N/O)[C@@H]2O[C@H]2CCCCN2)CCSC1

conformer,shape,ΔE (kcal/mol)
1,C1-N2-C4-C5 150°; N2-C4-C5-C6 -61°; C4-C5-C6-S7 -91°; S8-C9-C10-N11 110°; C10-N11-O12-H36 179°; O14 on C15 equatorial,0.00
2,C1-N2-C4-C5 -156°; N2-C4-C5-C6 53°; C4-C5-C6-S7 -97°; S8-C9-C10-N11 112°; C10-N11-O12-H36 179°; O14 on C15 equatorial,1.69
3,C1-N2-C4-C5 170°; N2-C4-C5-C6 175°; C4-C5-C6-S7 -95°; S8-C9-C10-N11 111°; C10-N11-O12-H36 179°; O14 on C15 equatorial,3.19
4,C1-N2-C4-C5 -70°; N2-C4-C5-C6 172°; C4-C5-C6-S7 -89°; S8-C9-C10-N11 115°; C10-N11-O12-H36 178°; O14 on C15 equatorial,3.23
5,C1-N2-C4-C5 -59°; N2-C4-C5-C6 -80°; C4-C5-C6-S7 -95°; S8-C9-C10-N11 126°; C10-N11-O12-H36 179°; O14 on C15 equatorial,3.98

CN(C)[C@@]1(CC[C@@H](F)C2CCC2)CCCN[C@@H]1COC1CCC1

conformer,shape,ΔE (kcal/mol)
1,C1-N2-C4-C5 169°; N2-C4-C5-C6 -43°; C4-C5-C6-C7 178°; C5-C6-C7-F8 59°; C6-C7-C9-C10 -65°; N2 on C4 equatorial; C5 on C4 axial; C18 on C17 equatorial,0.00
2,C1-N2-C4-C5 90°; N2-C4-C5-C6 -63°; C4-C5-C6-C7 -174°; C5-C6-C7-F8 61°; C6-C7-C9-C10 174°; hydrogen bond N16-H···O19 2.19 Å,3.10
3,C1-N2-C4-C5 60°; N2-C4-C5-C6 56°; C4-C5-C6-C7 -180°; C5-C6-C7-F8 62°; C6-C7-C9-C10 174°,4.22
4,C1-N2-C4-C5 -91°; N2-C4-C5-C6 56°; C4-C5-C6-C7 175°; C5-C6-C7-F8 -64°; C6-C7-C9-C10 166°; N2 on C4 axial; C5 on C4 equatorial; C18 on C17 axial,4.84
5,C1-N2-C4-C5 -147°; N2-C4-C5-C6 67°; C4-C5-C6-C7 -61°; C5-C6-C7-F8 92°; C6-C7-C9-C10 176°; N2 on C4 axial; C5 on C4 equatorial; C18 on C17 axial,4.93

CN(C)[C@@]1(CC[C@H](F)C2CCC2)CCCN[C@@H]1COC1CCC1

conformer,shape,ΔE (kcal/mol)
1,C1-N2-C4-C5 -157°; N2-C4-C5-C6 53°; C4-C5-C6-C7 -173°; C5-C6-C7-F8 65°; C6-C7-C9-C10 -62°; N2 on C4 axial; C5 on C4 equatorial; C18 on C17 axial,0.00
2,C1-N2-C4-C5 67°; N2-C4-C5-C6 147°; C4-C5-C6-C7 172°; C5-C6-C7-F8 -65°; C6-C7-C9-C10 -70°; N2 on C4 axial; C5 on C4 equatorial; C18 on C17 axial,0.58
3,C1-N2-C4-C5 143°; N2-C4-C5-C6 -67°; C4-C5-C6-C7 60°; C5-C6-C7-F8 -89°; C6-C7-C9-C10 -72°; N2 on C4 axial; C5 on C4 equatorial; C18 on C17 axial,2.67
4,C1-N2-C4-C5 -59°; N2-C4-C5-C6 -38°; C4-C5-C6-C7 154°; C5-C6-C7-F8 -61°; C6-C7-C9-C10 -54°; N2 on C4 equatorial; C5 on C4 axial; C18 on C17 equatorial,3.75
5,C1-N2-C4-C5 70°; N2-C4-C5-C6 55°; C4-C5-C6-C7 -180°; C5-C6-C7-F8 -172°; C6-C7-C9-C10 167°; N2 on C4 axial; C5 on C4 equatorial; C18 on C17 axial,4.24